**Computed conformers (isolated molecules, atoms numbered as in the SMILES, hydrogens last, ±0.4 kJ/mol)**

CS[C@]1(N(C)CN(C)C(C)=O)CC[C@H](C)S1:

| conformer | shape | energy above the lowest (kJ/mol) |
| --- | --- | --- |
| 1 | C1-S2-C3-N4 53°; S2-C3-N4-C5 -171°; C3-N4-C6-N7 64°; N4-C6-N7-C8 -105°; C6-N7-C9-C10 176° | 0.0 |
| 2 | C1-S2-C3-N4 -82°; S2-C3-N4-C5 -62°; C3-N4-C6-N7 154°; N4-C6-N7-C8 -70°; C6-N7-C9-C10 176° | 3.4 |
| 3 | C1-S2-C3-N4 53°; S2-C3-N4-C5 49°; C3-N4-C6-N7 149°; N4-C6-N7-C8 -70°; C6-N7-C9-C10 176° | 6.7 |
| 4 | C1-S2-C3-N4 50°; S2-C3-N4-C5 62°; C3-N4-C6-N7 179°; N4-C6-N7-C8 104°; C6-N7-C9-C10 -6° | 8.7 |
| 5 | C1-S2-C3-N4 50°; S2-C3-N4-C5 62°; C3-N4-C6-N7 169°; N4-C6-N7-C8 -59°; C6-N7-C9-C10 -174° | 10.0 |

CS[C@]1(N(C)CN(C)C(C)=O)CC[C@@H](C)S1:

| conformer | shape | energy above the lowest (kJ/mol) |
| --- | --- | --- |
| 1 | C1-S2-C3-N4 59°; S2-C3-N4-C5 -165°; C3-N4-C6-N7 -160°; N4-C6-N7-C8 63°; C6-N7-C9-C10 -9° | 0.0 |
| 2 | C1-S2-C3-N4 63°; S2-C3-N4-C5 -163°; C3-N4-C6-N7 -151°; N4-C6-N7-C8 78°; C6-N7-C9-C10 -174° | 1.1 |
| 3 | C1-S2-C3-N4 62°; S2-C3-N4-C5 -164°; C3-N4-C6-N7 -158°; N4-C6-N7-C8 71°; C6-N7-C9-C10 6° | 2.0 |
| 4 | C1-S2-C3-N4 64°; S2-C3-N4-C5 -168°; C3-N4-C6-N7 -152°; N4-C6-N7-C8 67°; C6-N7-C9-C10 178° | 2.6 |
| 5 | C1-S2-C3-N4 -85°; S2-C3-N4-C5 -63°; C3-N4-C6-N7 158°; N4-C6-N7-C8 -68°; C6-N7-C9-C10 -7° | 6.1 |

C=C[C@@H](C[C@@H](C=C)C1CC1)P(C)C:

| conformer | shape | energy above the lowest (kJ/mol) |
| --- | --- | --- |
| 1 | C1-C2-C3-C4 -18°; C2-C3-C4-C5 -166°; C3-C4-C5-C6 63°; C4-C5-C6-C7 -118°; C4-C5-C8-C9 155° | 0.0 |
| 2 | C1-C2-C3-C4 -25°; C2-C3-C4-C5 -64°; C3-C4-C5-C6 175°; C4-C5-C6-C7 124°; C4-C5-C8-C9 161° | 1.6 |
| 3 | C1-C2-C3-C4 -19°; C2-C3-C4-C5 -167°; C3-C4-C5-C6 61°; C4-C5-C6-C7 -127°; C4-C5-C8-C9 -87° | 4.9 |
| 4 | C1-C2-C3-C4 -18°; C2-C3-C4-C5 -68°; C3-C4-C5-C6 177°; C4-C5-C6-C7 1°; C4-C5-C8-C9 161° | 5.3 |
| 5 | C1-C2-C3-C4 135°; C2-C3-C4-C5 -66°; C3-C4-C5-C6 174°; C4-C5-C6-C7 -116°; C4-C5-C8-C9 165° | 5.9 |

C=CO[C@H](/C=C/C(N)=O)C(C)C:

| conformer | shape | energy above the lowest (kJ/mol) |
| --- | --- | --- |
| 1 | C1-C2-O3-C4 8°; C2-O3-C4-C5 -82°; O3-C4-C5-C6 -5°; C5-C6-C7-N8 179°; C6-C7-N8-H19 -180° | 0.0 |
| 2 | C1-C2-O3-C4 173°; C2-O3-C4-C5 -76°; O3-C4-C5-C6 -10°; C5-C6-C7-N8 180°; C6-C7-N8-H19 178° | 4.0 |
| 3 | C1-C2-O3-C4 172°; C2-O3-C4-C5 -76°; O3-C4-C5-C6 -7°; C5-C6-C7-N8 -179°; C6-C7-N8-H19 179° | 4.2 |
| 4 | C1-C2-O3-C4 0°; C2-O3-C4-C5 -78°; O3-C4-C5-C6 130°; C5-C6-C7-N8 177°; C6-C7-N8-H19 -174° | 4.7 |
| 5 | C1-C2-O3-C4 -160°; C2-O3-C4-C5 -163°; O3-C4-C5-C6 -2°; C5-C6-C7-N8 -180°; C6-C7-N8-H19 1° | 5.7 |

C[C@H](F)CCN:

| conformer | shape | energy above the lowest (kJ/mol) |
| --- | --- | --- |
| 1 | C1-C2-C4-C5 -175°; C2-C4-C5-N6 67°; C4-C5-N6-H15 -169° | 0.0 |
| 2 | C1-C2-C4-C5 -180°; C2-C4-C5-N6 177°; C4-C5-N6-H15 -179° | 2.4 |
| 3 | C1-C2-C4-C5 -62°; C2-C4-C5-N6 -57°; C4-C5-N6-H15 -63° | 2.5 |
| 4 | C1-C2-C4-C5 179°; C2-C4-C5-N6 63°; C4-C5-N6-H15 54° | 2.9 |
| 5 | C1-C2-C4-C5 -179°; C2-C4-C5-N6 180°; C4-C5-N6-H15 61° | 3.1 |

C#Cc1cnc(C(N)=O)cn1:

| conformer | shape | energy above the lowest (kJ/mol) |
| --- | --- | --- |
| 1 | N5-C6-C7-N8 0°; C6-C7-N8-H14 180° | 0.0 |
| 2 | N5-C6-C7-N8 -148°; C6-C7-N8-H14 174° | 32.7 |